## Bond lengths and angles (calculated, gas phase, atoms numbered as in the SMILES, hydrogens last)

### COC(=O)C/C(N)=N/O

bond: length (Å)
C1-O2: 1.435
O2-C3: 1.335
C3=O4: 1.208
C3-C5: 1.509
C5-C6: 1.498
C6-N7: 1.367
C6=N8: 1.285
N8-O9: 1.421
C1-H10: 1.083
C1-H11: 1.086
C1-H12: 1.086
C5-H13: 1.093
C5-H14: 1.085
N7-H15: 1.008
N7-H16: 1.006
O9-H17: 0.958

angle: value (degrees)
C1-O2-C3: 114.6
O2-C3-O4: 123.4
O2-C3-C5: 111.5
O4-C3-C5: 125.1
C3-C5-C6: 113.4
C5-C6-N7: 118.5
C5-C6-N8: 115.8
N7-C6-N8: 125.5
C6-N8-O9: 108.9

### CO/C(CC#N)=N/O

bond: length (Å)
C1-O2: 1.429
O2-C3: 1.338
C3-C4: 1.501
C4-C5: 1.464
C5#N6: 1.155
C3=N7: 1.275
N7-O8: 1.409
C1-H9: 1.083
C1-H10: 1.088
C1-H11: 1.088
C4-H12: 1.087
C4-H13: 1.087
O8-H14: 0.959

angle: value (degrees)
C1-O2-C3: 115.5
O2-C3-C4: 113.2
O2-C3-N7: 120.9
C4-C3-N7: 125.9
C3-C4-C5: 111.4
C4-C5-N6: 179.5
C3-N7-O8: 110.0

### CO/C(CC#N)=N\O

bond: length (Å)
C1-O2: 1.437
O2-C3: 1.339
C3-C4: 1.502
C4-C5: 1.464
C5#N6: 1.155
C3=N7: 1.276
N7-O8: 1.404
C1-H9: 1.084
C1-H10: 1.084
C1-H11: 1.087
C4-H12: 1.090
C4-H13: 1.086
O8-H14: 0.959

angle: value (degrees)
C1-O2-C3: 119.5
O2-C3-C4: 112.7
O2-C3-N7: 130.6
C4-C3-N7: 116.6
C3-C4-C5: 111.3
C4-C5-N6: 179.4
C3-N7-O8: 112.7